Torsional energies (calculated, isolated molecules, the rest relaxed at each angle, atoms numbered as in the SMILES, hydrogens last, from a machine-learned potential, ±0.004 eV):

**CC(=O)NC1=CC(=O)C=CC1=O**

C2-N4-C5-C6 angle (degrees),energy (eV)
-150,0.421
-120,0.397
-90,0.376
-60,0.187
-30,0.044
0,0.000
30,0.044
60,0.187
90,0.376
120,0.397
150,0.421
180,0.599

**Oc1cccnc1**

H8-O1-C2-C3 angle (degrees),energy (eV)
-150,0.040
-120,0.115
-90,0.149
-60,0.116
-30,0.053
0,0.023
30,0.053
60,0.116
90,0.149
120,0.115
150,0.040
180,0.000

**O=C[C@@H]1C=CCCC1**

O1-C2-C3-C4 angle (degrees),energy (eV)
-150,0.067
-120,0.048
-90,0.047
-60,0.068
-30,0.065
0,0.044
30,0.069
60,0.125
90,0.086
120,0.006
150,0.016
180,0.065

**C[C@@H](N)S(C)(=O)=O**

C1-C2-S4-C5 angle (degrees),energy (eV)
-150,0.149
-120,0.260
-90,0.133
-60,0.034
-30,0.100
0,0.187
30,0.080
60,0.000
90,0.056
120,0.167
150,0.088
180,0.036

**CS(N)(=O)=O**

C1-S2-N3-H9 angle (degrees),energy (eV)
-150,0.040
-120,0.000
-90,0.032
-60,0.071
-30,0.161
0,0.282
30,0.161
60,0.071
90,0.032
120,0.000
150,0.040
180,0.138